Calculated conformers (gas phase, atoms numbered as in the SMILES, hydrogens last, ±0.4 kJ/mol)

C[S@@](=O)[C@H]1N[C@@H]1C(C)(C)C:

conformer,shape,ΔE (kJ/mol)
1,C1-S2-C4-N5 -144°; N5-C6-C7-C8 77°,0.0
2,C1-S2-C4-N5 86°; N5-C6-C7-C8 -164°,9.9
3,C1-S2-C4-N5 77°; N5-C6-C7-C8 -42°,13.0

C[S@@](=O)[C@H]1N[C@H]1C(C)(C)C:

conformer,shape,ΔE (kJ/mol)
1,C1-S2-C4-N5 80°; N5-C6-C7-C8 152°,0.0
2,C1-S2-C4-N5 85°; N5-C6-C7-C8 145°,8.0

CC[C@@H]1N[C@@H](O)CC[C@@H]2OCO[C@@H](S(N)(=O)=O)[C@H]2S1:

conformer,shape,ΔE (kJ/mol)
1,C1-C2-C3-N4 -63°; N4-C5-O6-H28 97°; O12-C13-S14-N15 -144°; C13-S14-N15-H37 73°; C8 on C9 equatorial; S14 on C13 axial; S19 on C18 equatorial,0.0
2,C1-C2-C3-N4 -62°; N4-C5-O6-H28 72°; O12-C13-S14-N15 -144°; C13-S14-N15-H37 -97°; C8 on C9 equatorial; S14 on C13 axial; S19 on C18 equatorial,7.5
3,C1-C2-C3-N4 -65°; N4-C5-O6-H28 -66°; O12-C13-S14-N15 -49°; C13-S14-N15-H37 -138°; C8 on C9 equatorial; S14 on C13 axial; S19 on C18 equatorial,11.5
4,C1-C2-C3-N4 -53°; N4-C5-O6-H28 -29°; O12-C13-S14-N15 47°; C13-S14-N15-H37 -68°,13.4
5,C1-C2-C3-N4 -64°; N4-C5-O6-H28 162°; O12-C13-S14-N15 107°; C13-S14-N15-H37 -130°; C8 on C9 equatorial; S14 on C13 axial; S19 on C18 equatorial,14.0

CC[C@@H]1N[C@@H](O)CC[C@@H]2OCO[C@H](S(N)(=O)=O)[C@@H]2S1:

conformer,shape,ΔE (kJ/mol)
1,C1-C2-C3-N4 60°; N4-C5-O6-H28 -33°; O12-C13-S14-N15 -43°; C13-S14-N15-H37 -56°; C8 on C9 equatorial; S14 on C13 equatorial; S19 on C18 axial,0.0
2,C1-C2-C3-N4 61°; N4-C5-O6-H28 -46°; O12-C13-S14-N15 -45°; C13-S14-N15-H37 -59°; C8 on C9 equatorial; S14 on C13 equatorial; S19 on C18 axial,1.6
3,C1-C2-C3-N4 -66°; N4-C5-O6-H28 -34°; O12-C13-S14-N15 77°; C13-S14-N15-H37 117°; C8 on C9 equatorial; S14 on C13 equatorial; S19 on C18 axial,15.1
4,C1-C2-C3-N4 -174°; N4-C5-O6-H28 -34°; O12-C13-S14-N15 71°; C13-S14-N15-H37 -70°; C8 on C9 equatorial; S14 on C13 equatorial; S19 on C18 axial,18.4

CC[C@@H]1N[C@@H](O)CC[C@H]2OCO[C@@H](S(N)(=O)=O)[C@H]2S1:

conformer,shape,ΔE (kJ/mol)
1,C1-C2-C3-N4 -171°; N4-C5-O6-H28 77°; O12-C13-S14-N15 47°; C13-S14-N15-H37 -70°; C8 on C9 equatorial; S14 on C13 equatorial; S19 on C18 axial,0.0
2,C1-C2-C3-N4 52°; N4-C5-O6-H28 173°; O12-C13-S14-N15 45°; C13-S14-N15-H37 -67°; C8 on C9 equatorial; S14 on C13 equatorial; S19 on C18 axial,8.2
3,C1-C2-C3-N4 -174°; N4-C5-O6-H28 69°; O12-C13-S14-N15 -66°; C13-S14-N15-H37 110°; C8 on C9 equatorial; S14 on C13 equatorial; S19 on C18 axial,13.8
4,C1-C2-C3-N4 -66°; N4-C5-O6-H28 69°; O12-C13-S14-N15 -64°; C13-S14-N15-H37 110°; C8 on C9 equatorial; S14 on C13 equatorial; S19 on C18 axial,18.0
5,C1-C2-C3-N4 -171°; N4-C5-O6-H28 95°; O12-C13-S14-N15 -66°; C13-S14-N15-H37 -121°,23.2

CC[C@@H]1N[C@@H](O)CC[C@H]2OCO[C@H](S(N)(=O)=O)[C@@H]2S1:

conformer,shape,ΔE (kJ/mol)
1,C1-C2-C3-N4 -60°; N4-C5-O6-H28 -47°; O12-C13-S14-N15 142°; C13-S14-N15-H37 101°; C8 on C9 equatorial; S14 on C13 axial; S19 on C18 equatorial,0.0
2,C1-C2-C3-N4 -168°; N4-C5-O6-H28 -46°; O12-C13-S14-N15 57°; C13-S14-N15-H37 -103°; C8 on C9 equatorial; S14 on C13 axial; S19 on C18 equatorial,0.2
3,C1-C2-C3-N4 -56°; N4-C5-O6-H28 64°; O12-C13-S14-N15 44°; C13-S14-N15-H37 -55°; C8 on C9 equatorial; S14 on C13 axial; S19 on C18 equatorial,5.9
4,C1-C2-C3-N4 -58°; N4-C5-O6-H28 159°; O12-C13-S14-N15 54°; C13-S14-N15-H37 133°; C8 on C9 equatorial; S14 on C13 axial; S19 on C18 equatorial,12.8
5,C1-C2-C3-N4 -177°; N4-C5-O6-H28 170°; O12-C13-S14-N15 -46°; C13-S14-N15-H37 67°,16.2